Calculated conformers (isolated molecules, atoms numbered as in the SMILES, hydrogens last, from a machine-learned potential, ±0.4 kJ/mol)

**O=C/C=C\C(=O)CO**

conformer	shape	energy above the lowest (kJ/mol)
1	O1-C2-C3-C4 179°; C3-C4-C5-O6 3°; C4-C5-C7-O8 179°; C5-C7-O8-H14 1°; hydrogen bond O8-H···O6 2.03 Å	0.00
2	O1-C2-C3-C4 -180°; C3-C4-C5-O6 -180°; C4-C5-C7-O8 179°; C5-C7-O8-H14 1°; hydrogen bond O8-H···O6 1.98 Å	9.83
3	O1-C2-C3-C4 17°; C3-C4-C5-O6 97°; C4-C5-C7-O8 21°; C5-C7-O8-H14 65°; hydrogen bond O8-H···O1 2.09 Å	14.94
4	O1-C2-C3-C4 179°; C3-C4-C5-O6 -5°; C4-C5-C7-O8 -5°; C5-C7-O8-H14 -179°	15.66

**COC[C@H](F)S**

conformer	shape	energy above the lowest (kJ/mol)
1	C1-O2-C3-C4 -78°; O2-C3-C4-F5 75°; C3-C4-S6-H13 35°	0.00
2	C1-O2-C3-C4 -180°; O2-C3-C4-F5 71°; C3-C4-S6-H13 43°	0.63
3	C1-O2-C3-C4 86°; O2-C3-C4-F5 -64°; C3-C4-S6-H13 47°	3.06
4	C1-O2-C3-C4 178°; O2-C3-C4-F5 -64°; C3-C4-S6-H13 49°	3.32
5	C1-O2-C3-C4 175°; O2-C3-C4-F5 -67°; C3-C4-S6-H13 -171°	5.63

**O=C1O[C@H](C(F)(F)F)C[C@@H]1S**

conformer	shape	energy above the lowest (kJ/mol)
1	O3-C4-C5-F6 -60°; C9-C10-S11-H16 -155°	0.00
2	O3-C4-C5-F6 59°; C9-C10-S11-H16 -169°	3.46
3	O3-C4-C5-F6 178°; C9-C10-S11-H16 -61°	5.74
4	O3-C4-C5-F6 62°; C9-C10-S11-H16 63°	5.93
5	O3-C4-C5-F6 58°; C9-C10-S11-H16 67°	11.76

**OCC(=S)[C@H]1CO1**

conformer	shape	energy above the lowest (kJ/mol)
1	H8-O1-C2-C3 11°; O1-C2-C3-S4 -8°; C2-C3-C5-C6 -58°	0.00
2	H8-O1-C2-C3 66°; O1-C2-C3-S4 117°; C2-C3-C5-C6 -57°; hydrogen bond O1-H···O7 2.08 Å	9.70
3	H8-O1-C2-C3 63°; O1-C2-C3-S4 -86°; C2-C3-C5-C6 -35°	12.56
4	H8-O1-C2-C3 58°; O1-C2-C3-S4 -68°; C2-C3-C5-C6 -40°	12.74